Electron affinities of radicals, calculated (isolated molecules, 298.15 K, ±0.6 kcal/mol)

| radical | anion | electron affinity (kcal/mol) |
| --- | --- | --- |
| CP(C)N([NH])c1cc(S(N)(=O)=O)c2ccccc2c1 | CP(C)N([NH-])c1cc(S(N)(=O)=O)c2ccccc2c1 | 33.3 |
| Nc1ccc([S])o1 | Nc1ccc([S-])o1 | 40.6 |
| C=CC(OC(=O)CCC[O])C1CC1 | C=CC(OC(=O)CCC[O-])C1CC1 | 47.3 |
| C=CC(OC(=O)[CH]CCO)C1CC1 | C=CC(OC(=O)[CH-]CCO)C1CC1 | 50.1 |
| CC(=O)Oc1cccc(C=C[CH]C=O)c1 | CC(=O)Oc1cccc(C=C[CH-]C=O)c1 | 52.0 |
| [CH2]C(=O)Oc1ccc(C(=O)OC)c(C)c1 | [CH2-]C(=O)Oc1ccc(C(=O)OC)c(C)c1 | 56.0 |
| [CH2]C(=O)Oc1cccc(C=CCC=O)c1 | [CH2-]C(=O)Oc1cccc(C=CCC=O)c1 | 56.3 |
| CSCC(C[O])CO | CSCC(C[O-])CO | 65.8 |
| [NH]C(=O)c1cccc(Cl)c1Cc1ccccc1 | [NH-]C(=O)c1cccc(Cl)c1Cc1ccccc1 | 77.7 |
| CP(C)N(N)c1cc(S([NH])(=O)=O)c2ccccc2c1 | CP(C)N(N)c1cc(S([NH-])(=O)=O)c2ccccc2c1 | 80.7 |